## Enthalpies of isomers (calculated, gas phase, 298.15 K)

### C11H14N2O3 (±3 kJ/mol)

isomer                             relative enthalpy (kJ/mol)
CC(=O)NC[C@@H](OC(C)=O)c1ccncc1    43
CC(=O)O[C@@H](Cc1ccc(N)cc1)C(N)=O  0

### C7H15NO2 (±1.9 kJ/mol)

isomer                       relative enthalpy (kJ/mol)
C=CC[C@@H](O)[C@@H](O)N(C)C  174
C=CC[C@@](N)(O)CCCO          124
NCCO[C@@H]1CCCCO1            123
OCCN1CCC[C@@H](O)C1          110
C=C(C)C[C@@](N)(O)CCO        106
CC(=O)C[C@@H](CO)CCN         83
CC(C)(C)[C@@H](O)C(=O)CN     76
CC[C@@H](OC(C)=O)N(C)C       60
CC(C)CN(C)C(=O)CO            52
CN(C)C(C)(C)CC(=O)O          43
CC(C)(C)COCC(N)=O            34
CC(C)(C)C[C@@H](N)C(=O)O     0

### C10H17NO3 (±1 kJ/mol)

isomer                                      relative enthalpy (kJ/mol)
CC(C)(C)[C@@H]1C[C@H]([N+](=O)[O-])CCC1=O   2
CC(C)(C)[C@@H]1C[C@@H]([N+](=O)[O-])CCC1=O  0

### C16H17NS (±1.2 kJ/mol)

isomer                                relative enthalpy (kJ/mol)
C=C[C@@H](S/C=C\c1ccc(C#N)cc1)C1CCC1  4
C=C[C@@H](S/C=C/c1ccc(C#N)cc1)C1CCC1  0